## Conformers, computed (gas phase, atoms numbered as in the SMILES, hydrogens last, from a machine-learned potential, ±0.4 kJ/mol)

### CS(=O)(=O)CSSCCc1ccccc1

conformer: shape, energy above the lowest (kJ/mol)
1: C1-S2-C5-S6 -60°; S2-C5-S6-S7 -98°; C5-S6-S7-C8 86°; S6-S7-C8-C9 54°; S7-C8-C9-C10 178°, 0.00
2: C1-S2-C5-S6 -60°; S2-C5-S6-S7 92°; C5-S6-S7-C8 88°; S6-S7-C8-C9 -118°; S7-C8-C9-C10 65°, 1.00
3: C1-S2-C5-S6 180°; S2-C5-S6-S7 100°; C5-S6-S7-C8 -88°; S6-S7-C8-C9 -55°; S7-C8-C9-C10 -180°, 4.44
4: C1-S2-C5-S6 66°; S2-C5-S6-S7 -81°; C5-S6-S7-C8 -86°; S6-S7-C8-C9 69°; S7-C8-C9-C10 51°, 6.58
5: C1-S2-C5-S6 57°; S2-C5-S6-S7 -95°; C5-S6-S7-C8 -86°; S6-S7-C8-C9 -65°; S7-C8-C9-C10 -62°, 10.46

### COC(=O)C1(N)CC1

1: C1-O2-C3-O4 0°; O2-C3-C5-N6 179°; C3-C5-N6-H12 58°, 0.00
2: C1-O2-C3-O4 0°; O2-C3-C5-N6 0°; C3-C5-N6-H12 59°, 1.15
3: C1-O2-C3-O4 1°; O2-C3-C5-N6 15°; C3-C5-N6-H12 178°, 15.09

### CC[C@@H]1CON[C@@H]1C(=O)OC

1: C1-C2-C3-C4 -63°; N6-C7-C8-O9 -29°; C7-C8-O10-C11 177°, 0.00
2: C1-C2-C3-C4 -163°; N6-C7-C8-O9 -33°; C7-C8-O10-C11 177°; hydrogen bond N6-H···O9 2.21 Å, 3.79
3: C1-C2-C3-C4 -73°; N6-C7-C8-O9 -18°; C7-C8-O10-C11 178°; hydrogen bond N6-H···O9 2.23 Å, 8.62
4: C1-C2-C3-C4 -163°; N6-C7-C8-O9 -27°; C7-C8-O10-C11 178°, 11.92
5: C1-C2-C3-C4 -74°; N6-C7-C8-O9 162°; C7-C8-O10-C11 -179°, 14.31

### CC[C@@H]1CON[C@H]1C(=O)OC

1: C1-C2-C3-C4 -179°; N6-C7-C8-O9 29°; C7-C8-O10-C11 -177°, 0.00
2: C1-C2-C3-C4 -62°; N6-C7-C8-O9 -5°; C7-C8-O10-C11 178°, 4.76
3: C1-C2-C3-C4 -73°; N6-C7-C8-O9 -152°; C7-C8-O10-C11 177°, 6.61
4: C1-C2-C3-C4 -173°; N6-C7-C8-O9 154°; C7-C8-O10-C11 -179°, 7.49
5: C1-C2-C3-C4 62°; N6-C7-C8-O9 23°; C7-C8-O10-C11 -178°; hydrogen bond N6-H···O9 2.24 Å, 14.87

### O=CC[C@@H](CC1CC1)C(=O)O

1: O1-C2-C3-C4 2°; C2-C3-C4-C5 177°; C3-C4-C5-C6 179°; C4-C5-C6-C7 -159°; C3-C4-C9-O10 -43°, 0.00
2: O1-C2-C3-C4 -5°; C2-C3-C4-C5 175°; C3-C4-C5-C6 -64°; C4-C5-C6-C7 92°; C3-C4-C9-O10 -27°, 0.38
3: O1-C2-C3-C4 6°; C2-C3-C4-C5 67°; C3-C4-C5-C6 56°; C4-C5-C6-C7 -163°; C3-C4-C9-O10 -13°, 2.19
4: O1-C2-C3-C4 -5°; C2-C3-C4-C5 169°; C3-C4-C5-C6 61°; C4-C5-C6-C7 84°; C3-C4-C9-O10 168°, 5.13
5: O1-C2-C3-C4 -1°; C2-C3-C4-C5 178°; C3-C4-C5-C6 -63°; C4-C5-C6-C7 -77°; C3-C4-C9-O10 155°, 5.69

### CCc1cc(OC)ncn1

1: C1-C2-C3-C4 112°; C4-C5-O6-C7 180°, 0.00
2: C1-C2-C3-C4 0°; C4-C5-O6-C7 -180°, 1.65